Reaction enthalpies from bond strengths (computed, isolated molecules, 298.15 K, bond dissociation enthalpies in kcal/mol, machine-learned potential, ±0.6 kcal/mol)

O=COCc1ccncc1 + chloromethane, CCl -> methyl formate, COC=O + ClCc1ccncc1; broken O-C in O=COCc1ccncc1 78.7, C-Cl in chloromethane, CCl 83.6; formed O-C in methyl formate, COC=O 90.2, C-Cl in ClCc1ccncc1 71.5; ΔH 162.3 - 161.7 = 0.6 kcal/mol

CCC(C)OC(=O)CC1CCC1 + ammonia, N -> methylamine, CN + CC(C)OC(=O)CC1CCC1; broken C-C in CCC(C)OC(=O)CC1CCC1 91.0, N-H in ammonia, N 107.2; formed C-N in methylamine, CN 84.2, C-H in CC(C)OC(=O)CC1CCC1 102.9; ΔH 198.2 - 187.1 = 11.1 kcal/mol